## Electron affinities of radicals (calculated, gas phase, 298.15 K, from a machine-learned potential, ±0.02 eV)

radical,anion,electron affinity (eV)
[O]C1=CCC1,[O-]C1=CCC1,1.763
[O]CCC1C=CC1,[O-]CCC1C=CC1,1.911
[O]CC1=CCC1,[O-]CC1=CCC1,1.956
[O]CCC1C=C(c2cccs2)C1,[O-]CCC1C=C(c2cccs2)C1,2.008
[S]C1C=CC1,[S-]C1C=CC1,2.123
[O]CCC1C=C(Oc2ccccc2)C1,[O-]CCC1C=C(Oc2ccccc2)C1,2.153
[O]CCC1C=C(Br)C1,[O-]CCC1C=C(Br)C1,2.155
[O]CCC1C=C(OC(F)(F)F)C1,[O-]CCC1C=C(OC(F)(F)F)C1,2.179
[S]C1C=C(c2ccco2)C1,[S-]C1C=C(c2ccco2)C1,2.252
[S]C1=CC(C2CO2)C1,[S-]C1=CC(C2CO2)C1,2.455
[S]C1=CC(Br)C1,[S-]C1=CC(Br)C1,2.831
[O]B(O)C1C=CC1,[O-]B(O)C1C=CC1,3.024